Calculated conformers of O=C(CC(F)F)NCC1CCC1 (gas phase, atoms numbered as in the SMILES, hydrogens last, ±0.1 kcal/mol)

conformer,shape,energy above the lowest (kcal/mol)
1,O1-C2-C3-C4 59°; C2-C3-C4-F5 66°; O1-C2-N7-C8 -3°; C2-N7-C8-C9 -96°; N7-C8-C9-C10 54°,0.00
2,O1-C2-C3-C4 60°; C2-C3-C4-F5 68°; O1-C2-N7-C8 -6°; C2-N7-C8-C9 -96°; N7-C8-C9-C10 170°,0.05
3,O1-C2-C3-C4 57°; C2-C3-C4-F5 70°; O1-C2-N7-C8 2°; C2-N7-C8-C9 100°; N7-C8-C9-C10 -168°,0.41
4,O1-C2-C3-C4 -51°; C2-C3-C4-F5 173°; O1-C2-N7-C8 -2°; C2-N7-C8-C9 -81°; N7-C8-C9-C10 -172°,0.41
5,O1-C2-C3-C4 -55°; C2-C3-C4-F5 -68°; O1-C2-N7-C8 2°; C2-N7-C8-C9 103°; N7-C8-C9-C10 -51°,0.90